Conformers (calculated, isolated molecules, atoms numbered as in the SMILES, hydrogens last, machine-learned potential, ±0.4 kJ/mol)

**CN(C)NC(=O)Nc1ccc(Cl)cc1**

conformer: shape | energy above the lowest (kJ/mol)
1: C1-N2-N4-C5 -147°; N2-N4-C5-O6 -160°; N4-C5-N7-C8 178°; C5-N7-C8-C9 -179° | 0.00
2: C1-N2-N4-C5 -119°; N2-N4-C5-O6 -179°; N4-C5-N7-C8 179°; C5-N7-C8-C9 0° | 2.46
3: C1-N2-N4-C5 -72°; N2-N4-C5-O6 10°; N4-C5-N7-C8 -175°; C5-N7-C8-C9 171° | 24.67
4: C1-N2-N4-C5 -57°; N2-N4-C5-O6 -8°; N4-C5-N7-C8 -6°; C5-N7-C8-C9 -128° | 27.32
5: C1-N2-N4-C5 -71°; N2-N4-C5-O6 -177°; N4-C5-N7-C8 179°; C5-N7-C8-C9 179° | 32.47

**CN(C)[C@](CN)(CO)C(C)(C)c1oc(C#N)nc1F**

1: C1-N2-C4-C5 -60°; N2-C4-C5-N6 -57°; C4-C5-N6-H28 64°; N2-C4-C7-O8 44°; C4-C7-O8-H32 50°; hydrogen bond O8-H···N6 1.94 Å | 0.00
2: C1-N2-C4-C5 154°; N2-C4-C5-N6 -58°; C4-C5-N6-H28 65°; N2-C4-C7-O8 45°; C4-C7-O8-H32 50°; hydrogen bond O8-H···N6 1.92 Å | 0.64
3: C1-N2-C4-C5 148°; N2-C4-C5-N6 -76°; C4-C5-N6-H28 89°; N2-C4-C7-O8 51°; C4-C7-O8-H32 58°; hydrogen bond O8-H···N6 1.92 Å | 4.73
4: C1-N2-C4-C5 -42°; N2-C4-C5-N6 -44°; C4-C5-N6-H28 176°; N2-C4-C7-O8 50°; C4-C7-O8-H32 -32°; hydrogen bond N6-H···O8 2.21 Å; hydrogen bond O8-H···N2 2.09 Å | 9.36
5: C1-N2-C4-C5 -46°; N2-C4-C5-N6 -50°; C4-C5-N6-H28 -85°; N2-C4-C7-O8 170°; C4-C7-O8-H32 180° | 15.69

**C[Si](C)(C)[C@H](CN)c1ccccc1**

1: C1-Si2-C5-C6 -58°; Si2-C5-C6-N7 177°; C5-C6-N7-H26 -59°; Si2-C5-C8-C9 80° | 0.00
2: C1-Si2-C5-C6 79°; Si2-C5-C6-N7 -60°; C5-C6-N7-H26 171°; Si2-C5-C8-C9 -120° | 6.37
3: C1-Si2-C5-C6 -43°; Si2-C5-C6-N7 -52°; C5-C6-N7-H26 76°; Si2-C5-C8-C9 -92° | 8.87

**C[C@H]1OC[C@H]([C@H](C)Nc2nc3c([nH]2)C[C@H](OC(F)(F)F)N3)S1**

1: C4-C5-C6-C7 171°; C5-C6-N8-C9 -109°; C6-N8-C9-N10 -150°; C14-C15-O16-C17 152°; C15-O16-C17-F18 -68°; hydrogen bond N13-H···O3 1.99 Å | 0.00
2: C4-C5-C6-C7 171°; C5-C6-N8-C9 -109°; C6-N8-C9-N10 -149°; C14-C15-O16-C17 103°; C15-O16-C17-F18 -56°; hydrogen bond N13-H···O3 1.99 Å | 3.56
3: C4-C5-C6-C7 -54°; C5-C6-N8-C9 -66°; C6-N8-C9-N10 -16°; C14-C15-O16-C17 153°; C15-O16-C17-F18 -68° | 6.69
4: C4-C5-C6-C7 67°; C5-C6-N8-C9 -115°; C6-N8-C9-N10 -133°; C14-C15-O16-C17 154°; C15-O16-C17-F18 173° | 7.63
5: C4-C5-C6-C7 -63°; C5-C6-N8-C9 -68°; C6-N8-C9-N10 -14°; C14-C15-O16-C17 153°; C15-O16-C17-F18 173° | 13.00

**C[C@H]1OC[C@@H]([C@H](C)Nc2nc3c([nH]2)C[C@H](OC(F)(F)F)N3)S1**

1: C4-C5-C6-C7 178°; C5-C6-N8-C9 -152°; C6-N8-C9-N10 -11°; C14-C15-O16-C17 153°; C15-O16-C17-F18 176°; hydrogen bond N8-H···O3 2.10 Å | 0.00
2: C4-C5-C6-C7 -173°; C5-C6-N8-C9 -105°; C6-N8-C9-N10 -95°; C14-C15-O16-C17 154°; C15-O16-C17-F18 55°; hydrogen bond N13-H···O3 1.92 Å | 1.01
3: C4-C5-C6-C7 -69°; C5-C6-N8-C9 -122°; C6-N8-C9-N10 -120°; C14-C15-O16-C17 154°; C15-O16-C17-F18 -63° | 1.08
4: C4-C5-C6-C7 -170°; C5-C6-N8-C9 -75°; C6-N8-C9-N10 147°; C14-C15-O16-C17 154°; C15-O16-C17-F18 55° | 2.43
5: C4-C5-C6-C7 -172°; C5-C6-N8-C9 -164°; C6-N8-C9-N10 17°; C14-C15-O16-C17 108°; C15-O16-C17-F18 63° | 3.09

**CCc1cccc([C@H](C)[C@]2([C@H](O)[C@@H]3CC[C@@H](NC)CC3)CCN2)c1**

1: C1-C2-C3-C4 -105°; C6-C7-C8-C9 -119°; C7-C8-C10-C11 -60°; C8-C10-C11-O12 80°; C10-C11-O12-H38 -65°; C11 on C13 equatorial; N17 on C16 equatorial | 0.00
2: C1-C2-C3-C4 -176°; C6-C7-C8-C9 -150°; C7-C8-C10-C11 75°; C8-C10-C11-O12 73°; C10-C11-O12-H38 164°; C11 on C13 equatorial; N17 on C16 equatorial | 16.34
3: C1-C2-C3-C4 87°; C6-C7-C8-C9 64°; C7-C8-C10-C11 -75°; C8-C10-C11-O12 -176°; C10-C11-O12-H38 -84°; C11 on C13 equatorial; N17 on C16 equatorial | 17.33
4: C1-C2-C3-C4 100°; C6-C7-C8-C9 53°; C7-C8-C10-C11 -56°; C8-C10-C11-O12 -62°; C10-C11-O12-H38 168°; C11 on C13 equatorial; N17 on C16 equatorial | 25.36
5: C1-C2-C3-C4 -12°; C6-C7-C8-C9 16°; C7-C8-C10-C11 44°; C8-C10-C11-O12 -177°; C10-C11-O12-H38 -73°; C11 on C13 equatorial; N17 on C16 equatorial | 25.71